## Bond lengths and angles, computed (gas phase, atoms numbered as in the SMILES, hydrogens last)

### CS[C@@H]1C[C@@]2(NO)C[C@H](CN)CN[C@@]2(NN)[C@@H]1NC(C)=O

{"bond": "C1-S2", "length_angstrom": 1.801}
{"bond": "S2-C3", "length_angstrom": 1.811}
{"bond": "C3-C4", "length_angstrom": 1.546}
{"bond": "C4-C5", "length_angstrom": 1.534}
{"bond": "C5-N6", "length_angstrom": 1.480}
{"bond": "N6-O7", "length_angstrom": 1.442}
{"bond": "C5-C8", "length_angstrom": 1.529}
{"bond": "C8-C9", "length_angstrom": 1.523}
{"bond": "C9-C10", "length_angstrom": 1.532}
{"bond": "C10-N11", "length_angstrom": 1.459}
{"bond": "C9-C12", "length_angstrom": 1.518}
{"bond": "C12-N13", "length_angstrom": 1.463}
{"bond": "N13-C14", "length_angstrom": 1.446}
{"bond": "C14-N15", "length_angstrom": 1.466}
{"bond": "N15-N16", "length_angstrom": 1.435}
{"bond": "C14-C17", "length_angstrom": 1.553}
{"bond": "C17-N18", "length_angstrom": 1.446}
{"bond": "N18-C19", "length_angstrom": 1.354}
{"bond": "C19-C20", "length_angstrom": 1.508}
{"bond": "C19=O21", "length_angstrom": 1.225}
{"bond": "C17-C3", "length_angstrom": 1.540}
{"bond": "C14-C5", "length_angstrom": 1.550}

{"angle": "C1-S2-C3", "value_degrees": 97.9}
{"angle": "S2-C3-C4", "value_degrees": 114.8}
{"angle": "S2-C3-C17", "value_degrees": 111.2}
{"angle": "C4-C3-C17", "value_degrees": 106.6}
{"angle": "C3-C4-C5", "value_degrees": 107.3}
{"angle": "C4-C5-N6", "value_degrees": 108.2}
{"angle": "C4-C5-C8", "value_degrees": 114.6}
{"angle": "C4-C5-C14", "value_degrees": 103.3}
{"angle": "N6-C5-C8", "value_degrees": 110.9}
{"angle": "N6-C5-C14", "value_degrees": 106.7}
{"angle": "C8-C5-C14", "value_degrees": 112.5}
{"angle": "C5-N6-O7", "value_degrees": 108.0}
{"angle": "C5-C8-C9", "value_degrees": 113.4}
{"angle": "C8-C9-C10", "value_degrees": 112.3}

### CS[C@@H]1C[C@@]2(NO)C[C@H](CN)CN[C@@]2(NN)[C@H]1NC(C)=O

{"bond": "C1-S2", "length_angstrom": 1.800}
{"bond": "S2-C3", "length_angstrom": 1.806}
{"bond": "C3-C4", "length_angstrom": 1.544}
{"bond": "C4-C5", "length_angstrom": 1.538}
{"bond": "C5-N6", "length_angstrom": 1.470}
{"bond": "N6-O7", "length_angstrom": 1.444}
{"bond": "C5-C8", "length_angstrom": 1.527}
{"bond": "C8-C9", "length_angstrom": 1.526}
{"bond": "C9-C10", "length_angstrom": 1.520}
{"bond": "C10-N11", "length_angstrom": 1.463}
{"bond": "C9-C12", "length_angstrom": 1.519}
{"bond": "C12-N13", "length_angstrom": 1.464}
{"bond": "N13-C14", "length_angstrom": 1.453}
{"bond": "C14-N15", "length_angstrom": 1.464}
{"bond": "N15-N16", "length_angstrom": 1.431}
{"bond": "C14-C17", "length_angstrom": 1.541}
{"bond": "C17-N18", "length_angstrom": 1.447}
{"bond": "N18-C19", "length_angstrom": 1.355}
{"bond": "C19-C20", "length_angstrom": 1.507}
{"bond": "C19=O21", "length_angstrom": 1.224}
{"bond": "C17-C3", "length_angstrom": 1.532}
{"bond": "C14-C5", "length_angstrom": 1.552}

{"angle": "C1-S2-C3", "value_degrees": 101.9}
{"angle": "S2-C3-C4", "value_degrees": 117.0}
{"angle": "S2-C3-C17", "value_degrees": 114.8}
{"angle": "C4-C3-C17", "value_degrees": 106.0}
{"angle": "C3-C4-C5", "value_degrees": 106.3}
{"angle": "C4-C5-N6", "value_degrees": 106.0}
{"angle": "C4-C5-C8", "value_degrees": 115.1}
{"angle": "C4-C5-C14", "value_degrees": 102.6}
{"angle": "N6-C5-C8", "value_degrees": 112.8}
{"angle": "N6-C5-C14", "value_degrees": 108.3}
{"angle": "C8-C5-C14", "value_degrees": 111.3}
{"angle": "C5-N6-O7", "value_degrees": 107.5}
{"angle": "C5-C8-C9", "value_degrees": 113.3}
{"angle": "C8-C9-C10", "value_degrees": 110.3}

### CS[C@@H]1C[C@]2(NO)C[C@@H](CN)CN[C@]2(NN)[C@@H]1NC(C)=O

{"bond": "C1-S2", "length_angstrom": 1.804}
{"bond": "S2-C3", "length_angstrom": 1.808}
{"bond": "C3-C4", "length_angstrom": 1.540}
{"bond": "C4-C5", "length_angstrom": 1.530}
{"bond": "C5-N6", "length_angstrom": 1.470}
{"bond": "N6-O7", "length_angstrom": 1.443}
{"bond": "C5-C8", "length_angstrom": 1.526}
{"bond": "C8-C9", "length_angstrom": 1.526}
{"bond": "C9-C10", "length_angstrom": 1.528}
{"bond": "C10-N11", "length_angstrom": 1.458}
{"bond": "C9-C12", "length_angstrom": 1.520}
{"bond": "C12-N13", "length_angstrom": 1.463}
{"bond": "N13-C14", "length_angstrom": 1.451}
{"bond": "C14-N15", "length_angstrom": 1.466}
{"bond": "N15-N16", "length_angstrom": 1.431}
{"bond": "C14-C17", "length_angstrom": 1.543}
{"bond": "C17-N18", "length_angstrom": 1.443}
{"bond": "N18-C19", "length_angstrom": 1.352}
{"bond": "C19-C20", "length_angstrom": 1.508}
{"bond": "C19=O21", "length_angstrom": 1.226}
{"bond": "C17-C3", "length_angstrom": 1.558}
{"bond": "C14-C5", "length_angstrom": 1.548}

{"angle": "C1-S2-C3", "value_degrees": 99.8}
{"angle": "S2-C3-C4", "value_degrees": 110.0}
{"angle": "S2-C3-C17", "value_degrees": 116.4}
{"angle": "C4-C3-C17", "value_degrees": 105.9}
{"angle": "C3-C4-C5", "value_degrees": 104.7}
{"angle": "C4-C5-N6", "value_degrees": 106.1}
{"angle": "C4-C5-C8", "value_degrees": 115.4}
{"angle": "C4-C5-C14", "value_degrees": 101.6}
{"angle": "N6-C5-C8", "value_degrees": 113.2}
{"angle": "N6-C5-C14", "value_degrees": 108.3}
{"angle": "C8-C5-C14", "value_degrees": 111.4}
{"angle": "C5-N6-O7", "value_degrees": 107.8}
{"angle": "C5-C8-C9", "value_degrees": 113.2}
{"angle": "C8-C9-C10", "value_degrees": 111.7}

### CS[C@@H]1C[C@@]2(S(N)(=O)=O)[C@@H](CO)NS[C@]12NN

{"bond": "C1-S2", "length_angstrom": 1.803}
{"bond": "S2-C3", "length_angstrom": 1.793}
{"bond": "C3-C4", "length_angstrom": 1.565}
{"bond": "C4-C5", "length_angstrom": 1.559}
{"bond": "C5-S6", "length_angstrom": 1.920}
{"bond": "S6-N7", "length_angstrom": 1.622}
{"bond": "S6=O8", "length_angstrom": 1.429}
{"bond": "S6=O9", "length_angstrom": 1.428}
{"bond": "C5-C10", "length_angstrom": 1.527}
{"bond": "C10-C11", "length_angstrom": 1.527}
{"bond": "C11-O12", "length_angstrom": 1.419}
{"bond": "C10-N13", "length_angstrom": 1.510}
{"bond": "N13-S14", "length_angstrom": 1.740}
{"bond": "S14-C15", "length_angstrom": 1.838}
{"bond": "C15-N16", "length_angstrom": 1.474}
{"bond": "N16-N17", "length_angstrom": 1.433}
{"bond": "C15-C3", "length_angstrom": 1.576}
{"bond": "C15-C5", "length_angstrom": 1.543}

{"angle": "C1-S2-C3", "value_degrees": 97.1}
{"angle": "S2-C3-C4", "value_degrees": 116.8}
{"angle": "S2-C3-C15", "value_degrees": 123.9}
{"angle": "C4-C3-C15", "value_degrees": 85.4}
{"angle": "C3-C4-C5", "value_degrees": 88.8}
{"angle": "C4-C5-S6", "value_degrees": 105.5}
{"angle": "C4-C5-C10", "value_degrees": 135.5}
{"angle": "C4-C5-C15", "value_degrees": 86.7}
{"angle": "S6-C5-C10", "value_degrees": 106.0}
{"angle": "S6-C5-C15", "value_degrees": 117.4}
{"angle": "C10-C5-C15", "value_degrees": 105.5}
{"angle": "C5-S6-N7", "value_degrees": 113.9}
{"angle": "C5-S6-O8", "value_degrees": 105.6}
{"angle": "C5-S6-O9", "value_degrees": 105.3}

### CS[C@@H]1C[C@@]2(S(N)(=O)=O)[C@H](CO)NS[C@]12NN

{"bond": "C1-S2", "length_angstrom": 1.800}
{"bond": "S2-C3", "length_angstrom": 1.797}
{"bond": "C3-C4", "length_angstrom": 1.569}
{"bond": "C4-C5", "length_angstrom": 1.556}
{"bond": "C5-S6", "length_angstrom": 1.858}
{"bond": "S6-N7", "length_angstrom": 1.615}
{"bond": "S6=O8", "length_angstrom": 1.433}
{"bond": "S6=O9", "length_angstrom": 1.428}
{"bond": "C5-C10", "length_angstrom": 1.530}
{"bond": "C10-C11", "length_angstrom": 1.553}
{"bond": "C11-O12", "length_angstrom": 1.406}
{"bond": "C10-N13", "length_angstrom": 1.507}
{"bond": "N13-S14", "length_angstrom": 1.801}
{"bond": "S14-C15", "length_angstrom": 1.820}
{"bond": "C15-N16", "length_angstrom": 1.476}
{"bond": "N16-N17", "length_angstrom": 1.432}
{"bond": "C15-C3", "length_angstrom": 1.560}
{"bond": "C15-C5", "length_angstrom": 1.544}

{"angle": "C1-S2-C3", "value_degrees": 97.0}
{"angle": "S2-C3-C4", "value_degrees": 120.5}
{"angle": "S2-C3-C15", "value_degrees": 122.4}
{"angle": "C4-C3-C15", "value_degrees": 86.0}
{"angle": "C3-C4-C5", "value_degrees": 89.6}
{"angle": "C4-C5-S6", "value_degrees": 108.0}
{"angle": "C4-C5-C10", "value_degrees": 133.3}
{"angle": "C4-C5-C15", "value_degrees": 87.0}
{"angle": "S6-C5-C10", "value_degrees": 107.9}
{"angle": "S6-C5-C15", "value_degrees": 118.9}
{"angle": "C10-C5-C15", "value_degrees": 100.8}
{"angle": "C5-S6-N7", "value_degrees": 113.5}
{"angle": "C5-S6-O8", "value_degrees": 107.7}
{"angle": "C5-S6-O9", "value_degrees": 104.1}

### CS[C@@H]1C[C@]2(S(N)(=O)=O)[C@@H](CO)NS[C@@]12NN

{"bond": "C1-S2", "length_angstrom": 1.804}
{"bond": "S2-C3", "length_angstrom": 1.791}
{"bond": "C3-C4", "length_angstrom": 1.561}
{"bond": "C4-C5", "length_angstrom": 1.556}
{"bond": "C5-S6", "length_angstrom": 1.850}
{"bond": "S6-N7", "length_angstrom": 1.642}
{"bond": "S6=O8", "length_angstrom": 1.433}
{"bond": "S6=O9", "length_angstrom": 1.426}
{"bond": "C5-C10", "length_angstrom": 1.522}
{"bond": "C10-C11", "length_angstrom": 1.522}
{"bond": "C11-O12", "length_angstrom": 1.410}
{"bond": "C10-N13", "length_angstrom": 1.510}
{"bond": "N13-S14", "length_angstrom": 1.773}
{"bond": "S14-C15", "length_angstrom": 1.809}
{"bond": "C15-N16", "length_angstrom": 1.458}
{"bond": "N16-N17", "length_angstrom": 1.427}
{"bond": "C15-C3", "length_angstrom": 1.569}
{"bond": "C15-C5", "length_angstrom": 1.565}

{"angle": "C1-S2-C3", "value_degrees": 98.3}
{"angle": "S2-C3-C4", "value_degrees": 118.4}
{"angle": "S2-C3-C15", "value_degrees": 121.1}
{"angle": "C4-C3-C15", "value_degrees": 86.5}
{"angle": "C3-C4-C5", "value_degrees": 86.7}
{"angle": "C4-C5-S6", "value_degrees": 104.7}
{"angle": "C4-C5-C10", "value_degrees": 135.2}
{"angle": "C4-C5-C15", "value_degrees": 86.8}
{"angle": "S6-C5-C10", "value_degrees": 110.4}
{"angle": "S6-C5-C15", "value_degrees": 117.5}
{"angle": "C10-C5-C15", "value_degrees": 100.4}
{"angle": "C5-S6-N7", "value_degrees": 97.2}
{"angle": "C5-S6-O8", "value_degrees": 110.8}
{"angle": "C5-S6-O9", "value_degrees": 111.3}